# Calculated enthalpies of homolysis (gas phase, 298.15 K, some bonds left out, machine-learned potential, ±0.5 kcal/mol)

## NC(=O)CC1CCCS1

bond: radicals formed, enthalpy of homolysis (kcal/mol)
C-N: [NH2] + O=[C]CC1CCCS1, 98.9
C-C: N[C]=O + [CH2]C1CCCS1, 87.0
C-C: [CH2]C(N)=O + [CH]1CCCS1, 78.7
N-H: [NH]C(=O)CC1CCCS1 + [H], 112.7
C-H: NC(=O)[CH]C1CCCS1 + [H], 94.2
C-H: NC(=O)C[C]1CCCS1 + [H], 89.7
C-H: NC(=O)CC1[CH]CCS1 + [H], 98.7
C-H: NC(=O)CC1C[CH]CS1 + [H], 98.7
C-H: NC(=O)CC1CC[CH]S1 + [H], 91.9

## NC(=O)Cn1ccnc1

C-N: [NH2] + O=[C]Cn1ccnc1, 102.1
C-C: N[C]=O + [CH2]n1ccnc1, 81.3
C-N: [CH2]C(N)=O + C1=CN=C[N]1, 78.0
N-H: [NH]C(=O)Cn1ccnc1 + [H], 115.1
C-H: NC(=O)[CH]n1ccnc1 + [H], 92.8
C-H: NC(=O)Cn1[c]cnc1 + [H], 120.4
C-H: NC(=O)Cn1c[c]nc1 + [H], 117.5
C-H: NC(=O)Cn1[c]ncc1 + [H], 117.2

## NC(=O)Cn1ncnn1

C-N: [NH2] + O=[C]Cn1ncnn1, 101.6
C-C: N[C]=O + [CH2]n1ncnn1, 80.9
C-N: [CH2]C(N)=O + C1=N[N]N=N1, 97.3
N-H: [NH]C(=O)Cn1ncnn1 + [H], 114.8
C-H: NC(=O)[CH]n1ncnn1 + [H], 91.0
C-H: NC(=O)Cn1n[c]nn1 + [H], 121.6

## NC(=O)N(N)C1CCC1

C-N: [NH2] + NN([C]=O)C1CCC1, 95.9
C-N: N[C]=O + N[N]C1CCC1, 75.3
N-N: NC(=O)[N]C1CCC1 + [NH2], 68.1
C-N: N[N]C(N)=O + [CH]1CCC1, 66.0
N-H: [NH]C(=O)N(N)C1CCC1 + [H], 103.8
N-H: [NH]N(C(N)=O)C1CCC1 + [H], 79.7
C-H: NC(=O)N(N)[C]1CCC1 + [H], 93.8
C-H: NC(=O)N(N)C1[CH]CC1 + [H], 101.1
C-H: NC(=O)N(N)C1C[CH]C1 + [H], 99.8

## NC(=O)N1CCNC1

C-N: [NH2] + O=[C]N1CCNC1, 96.5
C-N: N[C]=O + C1CNC[N]1, 87.3
N-H: [NH]C(=O)N1CCNC1 + [H], 107.5
C-H: NC(=O)N1[CH]CNC1 + [H], 91.6
C-H: NC(=O)N1C[CH]NC1 + [H], 93.4
N-H: NC(=O)N1CC[N]C1 + [H], 93.7
C-H: NC(=O)N1[CH]NCC1 + [H], 90.1

## NC(=O)Nc1ccns1

C-N: [NH2] + O=[C]Nc1ccns1, 99.2
C-N: N[C]=O + [NH]c1ccns1, 79.6
C-N: [NH]C(N)=O + [c]1ccns1, 109.7
N-H: [NH]C(=O)Nc1ccns1 + [H], 107.0
N-H: NC(=O)[N]c1ccns1 + [H], 86.7
C-H: NC(=O)Nc1[c]cns1 + [H], 116.6
C-H: NC(=O)Nc1c[c]ns1 + [H], 110.0

## NC(=O)Nc1nnno1

C-N: [NH2] + O=[C]Nc1nnno1, 105.4
C-N: N[C]=O + [NH]c1nnno1, 92.8
N-H: [NH]C(=O)Nc1nnno1 + [H], 116.5
N-H: NC(=O)[N]c1nnno1 + [H], 109.0

## NC(=O)Oc1cnns1

C-N: [NH2] + O=[C]Oc1cnns1, 107.7
C-O: N[C]=O + [O]c1cnns1, 71.2
C-O: NC([O])=O + [c]1cnns1, 102.1
N-H: [NH]C(=O)Oc1cnns1 + [H], 115.1
C-H: NC(=O)Oc1[c]nns1 + [H], 117.3